Tautomeric equilibria (calculated, isolated molecules, 298.15 K, machine-learned potential, ±1.7 kJ/mol)

tautomer A: tautomer B | ΔH (A to B) (kJ/mol) | ΔG (A to B) (kJ/mol) | B at equilibrium (%)
- N=C(O)c1cc(Br)n[nH]1: NC(=O)c1cc(Br)[nH]n1 | -53 | -55 | >99
- NC(=O)C1C=C(Br)N=N1: NC(=O)c1cc(Br)[nH]n1 | -121 | -121 | >99
- N=C(O)c1cc(Br)[nH]n1: NC(=O)c1cc(Br)[nH]n1 | -53 | -56 | >99
- NC(=O)c1cc(Br)n[nH]1: NC(=O)c1cc(Br)[nH]n1 | 0 | 1 | 40
- NC(=O)c1cc(Br)[nH]n1: NC(=O)c1cc(Br)n[nH]1 | 0 | -1 | 60
- N=C(O)c1cc(Br)[nH]n1: NC(=O)c1cc(Br)n[nH]1 | -53 | -57 | >99
- N=C(O)c1cc(Br)n[nH]1: NC(=O)c1cc(Br)n[nH]1 | -53 | -56 | >99
- N=C(O)C1C=C(Br)N=N1: NC(=O)c1cc(Br)n[nH]1 | -179 | -181 | >99